# Reaction thermochemistry (calculated, gas phase, 298.15 K, machine-learned potential, ±0.03 eV)

| reaction | type | reaction enthalpy (eV) | Gibbs energy of reaction (eV) |
| --- | --- | --- | --- |
| ONC1(Cl)CCCSC1 + hydrogen chloride (Cl) → ONC1CCCSC1 + chlorine (ClCl) | reverse of the chlorination of a saturated carbon | 1.440 | 1.383 |
| ONC1CCCSC1Cl + hydrogen chloride (Cl) → ONC1CCCSC1 + chlorine (ClCl) | reverse of the chlorination of a saturated carbon | 1.264 | 1.230 |